**Deprotonation enthalpy by substituent, calculated (gas phase, 298.15 K, from a machine-learned potential, ±0.6 kcal/mol)**

substituent: molecule; product; deprotonation enthalpy (kcal/mol)
carboxy: O=C(O)C(O)C(=O)Cc1ccc(F)cc1; O=C(O)[C-](O)C(=O)Cc1ccc(F)cc1; 326.3
ethynyl: C#CC(O)C(=O)Cc1ccc(F)cc1; C#C[C-](O)C(=O)Cc1ccc(F)cc1; 338.3
2-oxopropyl: CC(=O)CC(O)C(=O)Cc1ccc(F)cc1; CC(=O)C[C-](O)C(=O)Cc1ccc(F)cc1; 348.2
cyclopropyl: O=C(Cc1ccc(F)cc1)C(O)C1CC1; O=C(Cc1ccc(F)cc1)[C-](O)C1CC1; 353.4
H: O=C(CO)Cc1ccc(F)cc1; O=C([CH-]O)Cc1ccc(F)cc1; 354.2
acetoxy: CC(=O)OC(O)C(=O)Cc1ccc(F)cc1; CC(=O)O[C-](O)C(=O)Cc1ccc(F)cc1; 358.4